**Calculated proton affinities (isolated molecules, 298.15 K, from a machine-learned potential, ±2 kJ/mol)**

C[Si](C)(C)CCC(O)Br:

| ion formed | atom | proton affinity (kJ/mol) |
| --- | --- | --- |
| C[Si](C)(C)CCC([OH2+])Br | O | 766.1 |

Cc1ccc(C(Br)CCCN)cc1:

| ion formed | atom | proton affinity (kJ/mol) |
| --- | --- | --- |
| Cc1ccc(C(Br)CCC[NH3+])cc1 | N | 949.5 |

Clc1ccc(C(Br)CCc2ccncc2)cc1:

| ion formed | atom | proton affinity (kJ/mol) |
| --- | --- | --- |
| Clc1ccc(C(Br)CCc2cc[nH+]cc2)cc1 | N | 956.4 |

FC(Br)CCS:

| ion formed | atom | proton affinity (kJ/mol) |
| --- | --- | --- |
| FC(Br)CC[SH2+] | S | 785.6 |

FC(F)(F)OC(Br)CCC1CCC1:

| ion formed | atom | proton affinity (kJ/mol) |
| --- | --- | --- |
| FC(F)(F)[OH+]C(Br)CCC1CCC1 | O | 686.7 |

FC(F)(F)OCCC(Br)C(F)(F)F:

| ion formed | atom | proton affinity (kJ/mol) |
| --- | --- | --- |
| FC(F)(F)[OH+]CCC(Br)C(F)(F)F | O | 704.9 |